# Computed geometry and vibrations (isolated molecules, Å, at the energy minimum)

## C=C[C@H](CC)C[C@@H](C=C)C1CC1, C12H20

Harmonic vibrations (cm^-1): 30, 56, 70, 73, 90, 104, 120, 184, 219, 230, 258, 288, 294, 338, 404, 422, 440, 499, 531, 673, 700, 772, 782, 813, 833, 872, 887, 931, 933, 938, 948, 961, 995, 1021, 1021, 1026, 1044, 1050, 1064, 1072, 1110, 1119, 1136, 1145, 1200, 1201, 1208, 1225, 1250, 1278, 1298, 1301, 1319, 1322, 1342, 1351, 1381, 1386, 1416, 1422, 1462, 1463, 1474, 1487, 1492, 1505, 1512, 1518, 1690, 1692, 3011, 3014, 3027, 3028, 3036, 3059, 3074, 3108, 3120, 3121, 3126, 3137, 3139, 3140, 3141, 3146, 3224, 3230, 3230, 3237
Zero-point energy: 181.6 kcal/mol
Entropy at 298.15 K (vibrations below 60 cm^-1 counted as 60): 500.3 J/(mol K)
Rotational constants (GHz): 1.335, 0.486, 0.449

32
C=C[C@H](CC)C[C@@H](C=C)C1CC1 C12H20
H 2.53 -0.82 0.11
H 3.43 1.21 1.08
H 1.53 -1.41 -2.38
H -2.26 2.35 2.49
H -0.51 0.74 -3.25
C 2.54 1.24 0.48
C -0.74 -0.46 1.09
H 1.83 1.61 -2.97
H -0.56 -2.23 3.21
C -1.39 0.92 1.12
H 2.06 2.20 0.32
C 0.30 0.06 -3.47
H -2.25 0.92 0.43
C 1.15 -0.39 -2.32
H -1.13 -0.86 -1.00
H -2.59 0.67 2.91
H 0.13 -1.86 -0.29
C 0.80 0.08 -0.92
H 2.46 0.24 -4.00
C -1.69 -1.51 1.58
H -0.68 1.66 0.73
C -1.84 1.35 2.51
C 2.03 0.13 -0.07
C 1.71 0.58 -3.31
H 0.10 -0.63 -4.27
C -1.47 -2.31 2.63
C -0.27 -0.84 -0.32
H -2.61 -1.62 1.02
H -2.18 -3.06 2.93
H -0.99 1.35 3.20
H 0.13 -0.44 1.76
H 0.41 1.10 -1.01

## CC[C@H]1O[C@@H]1Cl, C4H7ClO

Harmonic vibrations (cm^-1): 83, 149, 204, 261, 361, 394, 512, 746, 795, 829, 918, 964, 1046, 1084, 1105, 1159, 1185, 1278, 1295, 1317, 1358, 1419, 1478, 1489, 1509, 1518, 3044, 3046, 3090, 3121, 3131, 3141, 3178
Zero-point energy: 66.1 kcal/mol
Entropy at 298.15 K (vibrations below 60 cm^-1 counted as 60): 341.5 J/(mol K)
Rotational constants (GHz): 10.530, 1.285, 1.239

13
CC[C@H]1O[C@@H]1Cl C4H7ClO
H -2.02 0.75 -0.89
H -2.51 0.72 0.81
H 0.36 -0.30 -1.56
C 0.53 -0.22 -0.49
H -1.18 1.76 0.30
O 1.48 0.83 -0.15
C -0.66 -0.33 0.41
H -1.13 -1.31 0.24
Cl 3.11 -1.04 -1.17
H -0.32 -0.30 1.44
C 1.89 -0.50 -0.04
C -1.65 0.79 0.14
H 2.10 -0.85 0.96

## C#C[C@H](O)C(=O)COC(F)(F)F, C6H5F3O3

Harmonic vibrations (cm^-1): 21, 38, 73, 98, 115, 150, 209, 226, 296, 369, 381, 405, 440, 478, 540, 578, 622, 630, 655, 658, 683, 714, 822, 908, 968, 1017, 1117, 1131, 1195, 1202, 1259, 1268, 1302, 1324, 1339, 1409, 1435, 1490, 1792, 2173, 3062, 3065, 3133, 3461, 3730
Zero-point energy: 68.6 kcal/mol
Entropy at 298.15 K (vibrations below 60 cm^-1 counted as 60): 455.9 J/(mol K)
Rotational constants (GHz): 1.581, 0.556, 0.482

17
C#C[C@H](O)C(=O)COC(F)(F)F C6H5F3O3
C -2.10 -0.93 -1.43
C 1.22 0.17 -0.02
H 1.32 -0.50 -0.88
H -1.21 2.88 -1.01
F 0.57 -2.23 2.40
F 2.50 -1.59 1.67
H 2.19 0.58 0.25
O 0.73 2.25 -1.03
C 0.30 1.30 -0.42
C -1.72 0.03 -0.82
C -1.19 1.20 -0.09
F 1.13 -2.57 0.35
O 0.64 -0.53 1.08
H -1.30 1.03 0.98
C 1.20 -1.71 1.37
H -2.46 -1.78 -1.96
O -1.83 2.39 -0.44